Conformers of C=C[C@@H]1CC[C@@H]1C(C)(C)C (computed, isolated molecules, atoms numbered as in the SMILES, hydrogens last, machine-learned potential, ±0.1 kcal/mol)

conformer: shape, relative energy (kcal/mol)
1: C1-C2-C3-C4 -135°; C5-C6-C7-C8 -172°, 0.00
2: C1-C2-C3-C4 -5°; C5-C6-C7-C8 70°, 0.86
3: C1-C2-C3-C4 -4°; C5-C6-C7-C8 -50°, 1.18
4: C1-C2-C3-C4 -129°; C5-C6-C7-C8 70°, 1.21